## Calculated tautomeric equilibria (gas phase, 298.15 K, ±0.02 eV)

tautomer A: tautomer B, ΔH (A to B) (eV), ΔG (A to B) (eV)
- COP(=O)(OC)OC=C(O)OCSC: COP(=O)(OC)OCC(=O)OCSC, -1.017, -1.030
- O=C(O)C1CC(Cl)CC=C1O: O=C(O)C1CC(Cl)CCC1=O, -0.386, -0.375
- OC1=CCC(Cl)CC1=C(O)O: O=C(O)C1CC(Cl)CCC1=O, -1.077, -1.053
- O=C(O)C1=C(O)CCC(Cl)C1: O=C(O)C1CC(Cl)CCC1=O, 0.148, 0.137
- CS(=O)(=O)C=C(O)NCS(C)(=O)=O: CS(=O)(=O)CNC(=O)CS(C)(=O)=O, -0.715, -0.704
- CS(=O)(=O)CN=C(O)CS(C)(=O)=O: CS(=O)(=O)CNC(=O)CS(C)(=O)=O, -0.616, -0.619
- CC(O)=CCCCCC#N: CC(=O)CCCCCC#N, -0.452, -0.448
- C=C(O)CCCCCC#N: CC(=O)CCCCCC#N, -0.508, -0.509
- COC1(NO)CCCN=C2NC=CN=C21: COC1(NO)CCCNc2nccnc21, -0.747, -0.736
- C[Si](C)(C)C=CC(O)=CS(C)(=O)=O: C[Si](C)(C)C=CC(=O)CS(C)(=O)=O, -0.096, -0.113
- CC(C)(C)C1=C(O)N=C(O)C1c1ccccc1: CC(C)(C)C1C(=O)NC(=O)C1c1ccccc1, -1.409, -1.402
- CC(C)(C)C1C(=O)NC(O)=C1c1ccccc1: CC(C)(C)C1C(=O)NC(=O)C1c1ccccc1, -0.821, -0.816
- CC(C)(C)C1C(O)=NC(=O)C1c1ccccc1: CC(C)(C)C1C(=O)NC(=O)C1c1ccccc1, -0.713, -0.717
- CC(C)(C)C1C(=O)N=C(O)C1c1ccccc1: CC(C)(C)C1C(=O)NC(=O)C1c1ccccc1, -0.670, -0.676
- COC(O)=C1C(O)=NC1C1CCC1: COC(=O)C1C(=O)NC1C1CCC1, -1.768, -1.756
- COC(O)=C1C(=O)NC1C1CCC1: COC(=O)C1C(=O)NC1C1CCC1, -0.910, -0.920
- COC(=O)C1=C(O)NC1C1CCC1: COC(=O)C1C(=O)NC1C1CCC1, -0.878, -0.890
- COC(=O)C1C(O)=NC1C1CCC1: COC(=O)C1C(=O)NC1C1CCC1, -0.709, -0.731
- NC1COCCC1CN=O: NC1COCCC1C=NO, -0.678, -0.663
- CCC1C=C(O)N(SC)C1: CCC1CC(=O)N(SC)C1, -1.007, -1.029
- FC(F)N=C1CC=CO1: FC(F)Nc1ccco1, -0.205, -0.208
- CN=c1cc[nH]nc1Cl: CNc1ccnnc1Cl, -0.501, -0.519